## Calculated conformers (gas phase, atoms numbered as in the SMILES, hydrogens last, machine-learned potential, ±0.4 kJ/mol)

### C=C(COC)CO/C=C/C(C)=O

conformer: shape, relative energy (kJ/mol)
- 1: C1-C2-C3-O4 -111°; C2-C3-O4-C5 79°; C1-C2-C6-O7 20°; C2-C6-O7-C8 78°; C6-O7-C8-C9 0°, 0.0
- 2: C1-C2-C3-O4 126°; C2-C3-O4-C5 173°; C1-C2-C6-O7 123°; C2-C6-O7-C8 176°; C6-O7-C8-C9 1°, 0.1
- 3: C1-C2-C3-O4 126°; C2-C3-O4-C5 175°; C1-C2-C6-O7 122°; C2-C6-O7-C8 177°; C6-O7-C8-C9 1°, 0.2
- 4: C1-C2-C3-O4 -129°; C2-C3-O4-C5 -178°; C1-C2-C6-O7 -4°; C2-C6-O7-C8 180°; C6-O7-C8-C9 0°, 1.3
- 5: C1-C2-C3-O4 -131°; C2-C3-O4-C5 -176°; C1-C2-C6-O7 -12°; C2-C6-O7-C8 -79°; C6-O7-C8-C9 3°, 2.7

### C=C(COC)CO/C=C\C(C)=O

- 1: C1-C2-C3-O4 129°; C2-C3-O4-C5 172°; C1-C2-C6-O7 124°; C2-C6-O7-C8 98°; C6-O7-C8-C9 -166°, 0.0
- 2: C1-C2-C3-O4 -120°; C2-C3-O4-C5 70°; C1-C2-C6-O7 6°; C2-C6-O7-C8 80°; C6-O7-C8-C9 -173°, 2.8
- 3: C1-C2-C3-O4 -126°; C2-C3-O4-C5 -179°; C1-C2-C6-O7 2°; C2-C6-O7-C8 79°; C6-O7-C8-C9 -174°, 2.8
- 4: C1-C2-C3-O4 -1°; C2-C3-O4-C5 177°; C1-C2-C6-O7 -125°; C2-C6-O7-C8 67°; C6-O7-C8-C9 -177°, 3.2

### C=C(COC)CO/C=C\CC

- 1: C1-C2-C3-O4 126°; C2-C3-O4-C5 171°; C1-C2-C6-O7 128°; C2-C6-O7-C8 -67°; C6-O7-C8-C9 153°, 0.0
- 2: C1-C2-C3-O4 -2°; C2-C3-O4-C5 176°; C1-C2-C6-O7 -129°; C2-C6-O7-C8 66°; C6-O7-C8-C9 -152°, 0.5
- 3: C1-C2-C3-O4 -12°; C2-C3-O4-C5 -83°; C1-C2-C6-O7 123°; C2-C6-O7-C8 -66°; C6-O7-C8-C9 159°, 1.7
- 4: C1-C2-C3-O4 126°; C2-C3-O4-C5 -69°; C1-C2-C6-O7 1°; C2-C6-O7-C8 -175°; C6-O7-C8-C9 -167°, 3.0
- 5: C1-C2-C3-O4 124°; C2-C3-O4-C5 173°; C1-C2-C6-O7 123°; C2-C6-O7-C8 170°; C6-O7-C8-C9 168°, 3.4

### C=C(COC)CO/C=C/CC(=O)O

- 1: C1-C2-C3-O4 122°; C2-C3-O4-C5 -69°; C1-C2-C6-O7 121°; C2-C6-O7-C8 178°; C6-O7-C8-C9 0°, 0.0
- 2: C1-C2-C3-O4 -10°; C2-C3-O4-C5 -83°; C1-C2-C6-O7 121°; C2-C6-O7-C8 180°; C6-O7-C8-C9 -1°, 3.1
- 3: C1-C2-C3-O4 -112°; C2-C3-O4-C5 80°; C1-C2-C6-O7 16°; C2-C6-O7-C8 79°; C6-O7-C8-C9 -4°, 3.2
- 4: C1-C2-C3-O4 -109°; C2-C3-O4-C5 82°; C1-C2-C6-O7 19°; C2-C6-O7-C8 75°; C6-O7-C8-C9 3°, 7.3
- 5: C1-C2-C3-O4 3°; C2-C3-O4-C5 -180°; C1-C2-C6-O7 10°; C2-C6-O7-C8 79°; C6-O7-C8-C9 -5°, 8.8

### C=C(COC)CO/C=C/OC(F)(F)F

- 1: C1-C2-C3-O4 106°; C2-C3-O4-C5 -80°; C1-C2-C6-O7 -20°; C2-C6-O7-C8 -78°; C6-O7-C8-C9 -2°, 0.0
- 2: C1-C2-C3-O4 126°; C2-C3-O4-C5 174°; C1-C2-C6-O7 122°; C2-C6-O7-C8 176°; C6-O7-C8-C9 -1°, 1.2
- 3: C1-C2-C3-O4 122°; C2-C3-O4-C5 173°; C1-C2-C6-O7 136°; C2-C6-O7-C8 -71°; C6-O7-C8-C9 -2°, 2.1
- 4: C1-C2-C3-O4 127°; C2-C3-O4-C5 -69°; C1-C2-C6-O7 1°; C2-C6-O7-C8 180°; C6-O7-C8-C9 0°, 4.9
- 5: C1-C2-C3-O4 118°; C2-C3-O4-C5 -180°; C1-C2-C6-O7 113°; C2-C6-O7-C8 103°; C6-O7-C8-C9 -12°, 6.6

### C=C(COC)CO/C=C\c1ccc(C)cc1

- 1: C1-C2-C3-O4 128°; C2-C3-O4-C5 172°; C1-C2-C6-O7 132°; C2-C6-O7-C8 -66°; C6-O7-C8-C9 150°, 0.0
- 2: C1-C2-C3-O4 122°; C2-C3-O4-C5 -69°; C1-C2-C6-O7 -5°; C2-C6-O7-C8 -79°; C6-O7-C8-C9 169°, 3.6
- 3: C1-C2-C3-O4 2°; C2-C3-O4-C5 -178°; C1-C2-C6-O7 128°; C2-C6-O7-C8 -67°; C6-O7-C8-C9 172°, 4.0
- 4: C1-C2-C3-O4 4°; C2-C3-O4-C5 -176°; C1-C2-C6-O7 128°; C2-C6-O7-C8 172°; C6-O7-C8-C9 180°, 7.5
- 5: C1-C2-C3-O4 5°; C2-C3-O4-C5 -177°; C1-C2-C6-O7 128°; C2-C6-O7-C8 177°; C6-O7-C8-C9 -173°, 7.5